## Calculated conformers (isolated molecules, atoms numbered as in the SMILES, hydrogens last, ±0.004 eV)

### C=C[C@@H](N)OC/C=C\[Si](C)(C)C

conformer,shape,energy above the lowest (eV)
1,C1-C2-C3-N4 129°; C2-C3-N4-H17 177°; C2-C3-O5-C6 74°; C3-O5-C6-C7 179°; O5-C6-C7-C8 125°,0.000
2,C1-C2-C3-N4 16°; C2-C3-N4-H17 65°; C2-C3-O5-C6 169°; C3-O5-C6-C7 180°; O5-C6-C7-C8 1°,0.009
3,C1-C2-C3-N4 127°; C2-C3-N4-H17 178°; C2-C3-O5-C6 74°; C3-O5-C6-C7 -176°; O5-C6-C7-C8 6°,0.010
4,C1-C2-C3-N4 122°; C2-C3-N4-H17 177°; C2-C3-O5-C6 73°; C3-O5-C6-C7 69°; O5-C6-C7-C8 -152°,0.012
5,C1-C2-C3-N4 14°; C2-C3-N4-H17 -179°; C2-C3-O5-C6 -66°; C3-O5-C6-C7 -92°; O5-C6-C7-C8 145°,0.028

### C=C[C@@H](N)OC/C=C\c1ccc(C#N)cc1

conformer,shape,energy above the lowest (eV)
1,C1-C2-C3-N4 132°; C2-C3-N4-H21 58°; C2-C3-O5-C6 75°; C3-O5-C6-C7 174°; O5-C6-C7-C8 98°,0.000
2,C1-C2-C3-N4 -110°; C2-C3-N4-H21 59°; C2-C3-O5-C6 80°; C3-O5-C6-C7 -178°; O5-C6-C7-C8 -148°,0.023
3,C1-C2-C3-N4 128°; C2-C3-N4-H21 176°; C2-C3-O5-C6 72°; C3-O5-C6-C7 177°; O5-C6-C7-C8 147°,0.024
4,C1-C2-C3-N4 16°; C2-C3-N4-H21 61°; C2-C3-O5-C6 79°; C3-O5-C6-C7 173°; O5-C6-C7-C8 97°,0.028
5,C1-C2-C3-N4 128°; C2-C3-N4-H21 178°; C2-C3-O5-C6 75°; C3-O5-C6-C7 70°; O5-C6-C7-C8 20°,0.044

### C=C[C@@H](N)OC/C=C/c1ccc(OC)cc1

conformer,shape,energy above the lowest (eV)
1,C1-C2-C3-N4 126°; C2-C3-N4-H21 178°; C2-C3-O5-C6 69°; C3-O5-C6-C7 65°; O5-C6-C7-C8 -125°,0.000
2,C1-C2-C3-N4 -113°; C2-C3-N4-H21 61°; C2-C3-O5-C6 82°; C3-O5-C6-C7 84°; O5-C6-C7-C8 7°,0.042
3,C1-C2-C3-N4 15°; C2-C3-N4-H21 179°; C2-C3-O5-C6 -63°; C3-O5-C6-C7 175°; O5-C6-C7-C8 -1°,0.063
4,C1-C2-C3-N4 -115°; C2-C3-N4-H21 178°; C2-C3-O5-C6 82°; C3-O5-C6-C7 89°; O5-C6-C7-C8 121°,0.072
5,C1-C2-C3-N4 121°; C2-C3-N4-H21 175°; C2-C3-O5-C6 100°; C3-O5-C6-C7 -64°; O5-C6-C7-C8 123°,0.077

### C=C[C@@H](NC(C)=O)OC/C=C/C(=O)OC

conformer,shape,energy above the lowest (eV)
1,C1-C2-C3-N4 20°; C2-C3-N4-C5 -142°; C3-N4-C5-C6 -175°; C2-C3-O8-C9 171°; C3-O8-C9-C10 93°,0.000
2,C1-C2-C3-N4 112°; C2-C3-N4-C5 -138°; C3-N4-C5-C6 177°; C2-C3-O8-C9 170°; C3-O8-C9-C10 -177°,0.011
3,C1-C2-C3-N4 -122°; C2-C3-N4-C5 -138°; C3-N4-C5-C6 -177°; C2-C3-O8-C9 169°; C3-O8-C9-C10 179°,0.018
4,C1-C2-C3-N4 21°; C2-C3-N4-C5 -138°; C3-N4-C5-C6 -178°; C2-C3-O8-C9 168°; C3-O8-C9-C10 178°,0.032
5,C1-C2-C3-N4 21°; C2-C3-N4-C5 -141°; C3-N4-C5-C6 -178°; C2-C3-O8-C9 172°; C3-O8-C9-C10 -72°,0.066

### C=C[C@@H](NC(C)=O)OC/C=C\C(=O)OC

conformer,shape,energy above the lowest (eV)
1,C1-C2-C3-N4 12°; C2-C3-N4-C5 -167°; C3-N4-C5-C6 19°; C2-C3-O8-C9 -71°; C3-O8-C9-C10 -107°; hydrogen bond N4-H···O13 2.06 Å,0.000
2,C1-C2-C3-N4 124°; C2-C3-N4-C5 -160°; C3-N4-C5-C6 -172°; C2-C3-O8-C9 84°; C3-O8-C9-C10 75°,0.008
3,C1-C2-C3-N4 -138°; C2-C3-N4-C5 -164°; C3-N4-C5-C6 17°; C2-C3-O8-C9 -75°; C3-O8-C9-C10 -105°; hydrogen bond N4-H···O13 2.13 Å,0.012
4,C1-C2-C3-N4 112°; C2-C3-N4-C5 -132°; C3-N4-C5-C6 178°; C2-C3-O8-C9 173°; C3-O8-C9-C10 -177°,0.035
5,C1-C2-C3-N4 -117°; C2-C3-N4-C5 -145°; C3-N4-C5-C6 -171°; C2-C3-O8-C9 96°; C3-O8-C9-C10 87°,0.075

### C=C[C@@H](NC(C)=O)OC/C=C/C(F)(F)F

conformer,shape,energy above the lowest (eV)
1,C1-C2-C3-N4 -123°; C2-C3-N4-C5 -137°; C3-N4-C5-C6 176°; C2-C3-O8-C9 164°; C3-O8-C9-C10 -76°,0.000
2,C1-C2-C3-N4 -123°; C2-C3-N4-C5 -139°; C3-N4-C5-C6 -178°; C2-C3-O8-C9 164°; C3-O8-C9-C10 -75°,0.001
3,C1-C2-C3-N4 21°; C2-C3-N4-C5 -140°; C3-N4-C5-C6 -177°; C2-C3-O8-C9 167°; C3-O8-C9-C10 -179°,0.020
4,C1-C2-C3-N4 110°; C2-C3-N4-C5 -150°; C3-N4-C5-C6 -176°; C2-C3-O8-C9 165°; C3-O8-C9-C10 99°,0.057
5,C1-C2-C3-N4 18°; C2-C3-N4-C5 -155°; C3-N4-C5-C6 -174°; C2-C3-O8-C9 -68°; C3-O8-C9-C10 -105°,0.105